## Calculated bond strengths (gas phase, 298.15 K, machine-learned potential, ±2 kJ/mol)

### C#CCC(=O)Nc1ccccc1

bond: radicals formed; bond dissociation enthalpy (kJ/mol)
- C-C: C#C[CH2] + O=[C]Nc1ccccc1; 322
- C-H: C#C[CH]C(=O)Nc1ccccc1 + [H]; 362
- C-N: C#CC[C]=O + [NH]c1ccccc1; 362
- N-H: C#CCC(=O)[N]c1ccccc1 + [H]; 412
- C-H: C#CCC(=O)Nc1c[c]ccc1 + [H]; 471
- C-N: C#CCC([NH])=O + [c]1ccccc1; 472
- C-H: C#CCC(=O)Nc1[c]cccc1 + [H]; 473
- C-H: C#CCC(=O)Nc1cc[c]cc1 + [H]; 475
- C-C: [C]#C + [CH2]C(=O)Nc1ccccc1; 510
- C-H: [C]#CCC(=O)Nc1ccccc1 + [H]; 559

### CS(=O)(=O)c1cccc(NCC2CC2)c1

- C-S: [CH3] + O=[S](=O)c1cccc(NCC2CC2)c1; 299
- C-N: CS(=O)(=O)c1cccc([NH])c1 + [CH2]C1CC1; 307
- C-S: C[S](=O)=O + [c]1cccc(NCC2CC2)c1; 351
- N-H: CS(=O)(=O)c1cccc([N]CC2CC2)c1 + [H]; 379
- C-H: CS(=O)(=O)c1cccc(N[CH]C2CC2)c1 + [H]; 380
- C-C: [CH2]Nc1cccc(S(C)(=O)=O)c1 + [CH]1CC1; 381
- C-N: CS(=O)(=O)c1c[c]ccc1 + [NH]CC1CC1; 430
- C-H: [CH2]S(=O)(=O)c1cccc(NCC2CC2)c1 + [H]; 436
- C-H: CS(=O)(=O)c1cccc(NC[C]2CC2)c1 + [H]; 449
- C-H: CS(=O)(=O)c1cccc(NCC2[CH]C2)c1 + [H]; 457
- C-H: CS(=O)(=O)c1c[c]cc(NCC2CC2)c1 + [H]; 472
- C-H: CS(=O)(=O)c1cc[c]c(NCC2CC2)c1 + [H]; 473
- C-H: CS(=O)(=O)c1[c]c(NCC2CC2)ccc1 + [H]; 479
- C-H: CS(=O)(=O)c1[c]ccc(NCC2CC2)c1 + [H]; 483

### COC(=O)c1nc(O)cc(OC(C)=O)n1

- C-O: COC(=O)c1nc([O])cc(O)n1 + C[C]=O; 363
- C-O: [CH3] + CC(=O)Oc1cc(O)nc(C([O])=O)n1; 364
- C-C: COC(=O)c1nc(O)cc(O[C]=O)n1 + [CH3]; 388
- C-C: CO[C]=O + CC(=O)Oc1cc(O)n[c]n1; 412
- C-O: COC(=O)c1n[c]cc(O)n1 + CC([O])=O; 414
- C-H: [CH2]C(=O)Oc1cc(O)nc(C(=O)OC)n1 + [H]; 414
- C-H: [CH2]OC(=O)c1nc(O)cc(OC(C)=O)n1 + [H]; 415
- C-O: C[O] + CC(=O)Oc1cc(O)nc([C]=O)n1; 415
- O-H: COC(=O)c1nc([O])cc(OC(C)=O)n1 + [H]; 440
- C-H: COC(=O)c1nc(O)[c]c(OC(C)=O)n1 + [H]; 486
- C-O: COC(=O)c1n[c]cc(OC(C)=O)n1 + [OH]; 491

### CC(=O)CCC=Cc1cccs1

- C-C: [CH2]C(C)=O + [CH2]C=Cc1cccs1; 267
- C-H: CC(=O)C[CH]C=Cc1cccs1 + [H]; 335
- C-C: C[C]=O + [CH2]CC=Cc1cccs1; 352
- C-C: [CH3] + O=[C]CCC=Cc1cccs1; 354
- C-H: CC(=O)[CH]CC=Cc1cccs1 + [H]; 387
- C-H: [CH2]C(=O)CCC=Cc1cccs1 + [H]; 404
- C-C: [CH2]CC(C)=O + [CH]=Cc1cccs1; 426
- C-H: CC(=O)CCC=[C]c1cccs1 + [H]; 429
- C-H: CC(=O)CC[C]=Cc1cccs1 + [H]; 454
- C-H: CC(=O)CCC=Cc1c[c]cs1 + [H]; 483
- C-H: CC(=O)CCC=Cc1[c]ccs1 + [H]; 483
- C-H: CC(=O)CCC=Cc1cc[c]s1 + [H]; 492
- C-C: [CH]=CCCC(C)=O + [c]1cccs1; 513

### COC(CC1CCC1)OC

- C-O: [CH3] + COC([O])CC1CCC1; 344
- C-C: CO[CH]OC + [CH2]C1CCC1; 368
- C-O: C[O] + CO[CH]CC1CCC1; 372
- C-C: [CH2]C(OC)OC + [CH]1CCC1; 383
- C-H: CO[C](CC1CCC1)OC + [H]; 404
- C-H: [CH2]OC(CC1CCC1)OC + [H]; 405
- C-H: COC(C[C]1CCC1)OC + [H]; 413
- C-H: COC([CH]C1CCC1)OC + [H]; 414
- C-H: COC(CC1C[CH]C1)OC + [H]; 419
- C-H: COC(CC1[CH]CC1)OC + [H]; 421

### COC(=O)c1ccc(CN)o1

- C-N: [CH2]c1ccc(C(=O)OC)o1 + [NH2]; 292
- C-H: COC(=O)c1ccc([CH]N)o1 + [H]; 322
- C-O: [CH3] + NCc1ccc(C([O])=O)o1; 370
- C-H: [CH2]OC(=O)c1ccc(CN)o1 + [H]; 415
- C-O: C[O] + NCc1ccc([C]=O)o1; 416
- N-H: COC(=O)c1ccc(C[NH])o1 + [H]; 422
- C-C: COC(=O)c1cc[c]o1 + [CH2]N; 439
- C-C: CO[C]=O + NCc1cc[c]o1; 477
- C-H: COC(=O)c1c[c]c(CN)o1 + [H]; 502
- C-H: COC(=O)c1[c]cc(CN)o1 + [H]; 504

### CS(=O)(=O)CPc1cccs1

- C-S: C[S](=O)=O + [CH2]Pc1cccs1; 284
- C-P: [CH2]S(C)(=O)=O + [PH]c1cccs1; 293
- C-S: [CH3] + O=[S](=O)CPc1cccs1; 297
- P-H: CS(=O)(=O)C[P]c1cccs1 + [H]; 321
- C-P: CS(=O)(=O)C[PH] + [c]1cccs1; 389
- C-H: CS(=O)(=O)[CH]Pc1cccs1 + [H]; 403
- C-H: [CH2]S(=O)(=O)CPc1cccs1 + [H]; 437
- C-H: CS(=O)(=O)CPc1c[c]cs1 + [H]; 483
- C-H: CS(=O)(=O)CPc1[c]ccs1 + [H]; 486
- C-H: CS(=O)(=O)CPc1cc[c]s1 + [H]; 492

### COCC1C=CC=CC1=O

- C-C: [CH2]OC + O=C1[CH]C=CC=C1; 232
- C-H: COC[C]1C=CC=CC1=O + [H]; 280
- C-O: [CH3] + [O]CC1C=CC=CC1=O; 350
- C-O: C[O] + [CH2]C1C=CC=CC1=O; 362
- C-H: CO[CH]C1C=CC=CC1=O + [H]; 400
- C-H: [CH2]OCC1C=CC=CC1=O + [H]; 404
- C-H: COCC1C=C[C]=CC1=O + [H]; 460
- C-H: COCC1[C]=CC=CC1=O + [H]; 462
- C-H: COCC1C=[C]C=CC1=O + [H]; 470
- C-H: COCC1C=CC=[C]C1=O + [H]; 477